Dissociation curves, calculated (isolated molecules, molecules kept rigid in the shapes that they have in contact, zero with the same shapes far apart, machine-learned potential, ±0.004 eV)

**methyl formate (COC=O) and benzene (c1ccccc1), C···C**

distance (Å),interaction energy (eV)
2.96,-0.068
3.16,-0.124
3.36,-0.137
3.56,-0.129
3.76,-0.114
4.06,-0.088
4.36,-0.065
4.86,-0.039
5.36,-0.024
6.36,-0.009
7.36,-0.004
9.36,-0.001

**C=CC(=C)F and acetylene (C#C), C···C**

distance (Å),interaction energy (eV)
3.33,-0.041
3.53,-0.080
3.73,-0.089
3.93,-0.084
4.13,-0.074
4.43,-0.057
4.73,-0.043
5.23,-0.026
5.73,-0.017
6.73,-0.008
7.73,-0.004
9.73,-0.001

**N=C(O)CCl and pyridine (c1ccncc1), H···N**

distance (Å),interaction energy (eV)
1.33,-0.150
1.53,-0.513
1.73,-0.590
1.93,-0.549
2.13,-0.468
2.43,-0.343
2.73,-0.243
3.23,-0.135
3.73,-0.077
4.73,-0.029
5.73,-0.011
7.73,-0.003

**FCCC(F)F and acetic acid (CC(=O)O), F···H**

distance (Å),interaction energy (eV)
1.54,-0.091
1.74,-0.257
1.94,-0.292
2.14,-0.274
2.34,-0.239
2.64,-0.184
2.94,-0.138
3.44,-0.087
3.94,-0.057
4.94,-0.027
5.94,-0.015
7.94,-0.006

**OC=O and hydrogen peroxide (OO), H···O**

distance (Å),interaction energy (eV)
1.37,-0.095
1.57,-0.480
1.77,-0.562
1.97,-0.521
2.17,-0.441
2.47,-0.320
2.77,-0.225
3.27,-0.126
3.77,-0.074
4.77,-0.030
5.77,-0.014
7.77,-0.005

**OC1C=C1 and c1cnc[nH]1, O···H**

distance (Å),interaction energy (eV)
1.52,-0.114
1.72,-0.282
1.92,-0.318
2.12,-0.299
2.32,-0.262
2.62,-0.204
2.92,-0.156
3.42,-0.102
3.92,-0.070
4.92,-0.036
5.92,-0.021
7.92,-0.010